A relaxed molecule, calculated positions (Å). Atoms in the order of the SMILES, hydrogens last

atom x y z
C1 2.606 -1.601 0.793
C2 2.219 -0.482 -0.121
O3 2.964 0.173 -0.794
O4 0.868 -0.298 -0.090
C5 0.352 0.708 -0.888
C6 -0.952 0.952 -0.883
C7 -1.946 0.207 -0.056
C8 -3.061 1.069 0.472
O9 -3.205 2.239 0.217
H10 2.067 -2.505 0.517
H11 2.328 -1.349 1.814
H12 3.675 -1.767 0.727
H13 1.080 1.241 -1.478
H14 -1.312 1.752 -1.511
H15 -1.471 -0.295 0.789
H16 -2.427 -0.592 -0.634
H17 -3.781 0.547 1.127

Bonds of each atom but hydrogen, with their lengths:
C1: C2 1.496, H10 1.088, H11 1.088, H12 1.084
C2: C1 1.496, O3 1.199, O4 1.364
O3: C2 1.199
O4: C2 1.364, C5 1.384
C5: O4 1.384, C6 1.327, H13 1.078
C6: C5 1.327, C7 1.492, H14 1.079
C7: C6 1.492, C8 1.505, H15 1.092, H16 1.097
C8: C7 1.505, O9 1.206, H17 1.104
O9: C8 1.206

Double bonds: C2=O3, C5=C6, C8=O9

SMILES: CC(=O)O/C=C\CC=O